Calculated reaction enthalpies from bond strengths (gas phase, 298.15 K, bond dissociation enthalpies in kJ/mol, ±2 kJ/mol)

CC(C)CCc1cccc(Br)c1 + water (O) -> CC(C)CO + Cc1cccc(Br)c1: ΔH 50 kJ/mol
  broken: C-C in CC(C)CCc1cccc(Br)c1 325, O-H in water (O) 496
  formed: C-O in CC(C)CO 395, C-H in Cc1cccc(Br)c1 376